A relaxed molecule: computed positions (bohr); atoms in no particular order

Positions:
C1 1.808 3.979 -3.347
H2 0.277 -3.539 -1.645
H3 0.075 4.477 -6.815
O4 1.389 -4.975 1.846
H5 1.294 1.929 1.037
H6 -4.195 0.110 -0.047
C7 -0.417 1.643 -0.055
C8 -0.447 2.624 -2.380
H9 1.950 -1.454 3.433
C10 0.569 -2.998 3.434
N11 1.559 4.923 -5.731
C12 -2.504 0.240 1.095
H13 -3.434 -3.499 2.648
H14 2.793 -5.763 -1.609
H15 -4.813 0.559 4.613
H16 -2.092 2.439 -3.589
C17 -2.903 0.417 3.920
H18 0.532 -3.802 5.329
H19 -1.523 1.514 4.953
H20 3.323 -2.601 -0.604
C21 1.965 -4.159 -0.629
H22 3.089 5.700 -6.537
O23 3.736 4.262 -2.121
C24 -2.027 -2.023 2.804

Bonds of each atom but hydrogen, with their lengths:
C1: C8 2.803, N11 2.576, O23 2.302
O4: C10 2.665, C21 2.669
C7: H5 2.050, C8 2.524, C12 2.765
C8: C1 2.803, C7 2.524, H16 2.050
C10: O4 2.665, H9 2.071, H18 2.059, C24 2.844
N11: C1 2.576, H3 1.891, H22 1.896
C12: H6 2.045, C7 2.765, C17 2.859, C24 2.876
C17: C12 2.859, H15 2.037, H19 2.043, C24 2.822
C21: H2 2.065, O4 2.669, H14 2.054, H20 2.067
O23: C1 2.302
C24: C10 2.844, C12 2.876, H13 2.045, C17 2.822

Double bonds: C1=O23, C7=C8

C7=C8 E: C12 and C1 on opposite sides

SMILES: COC[C@H]1C[C@H]1/C=C/C(N)=O

Atoms in the order of the SMILES: C21, O4, C10, C24, C17, C12, C7, C8, C1, N11, O23